Stick-man cut from lithium fluoride, Li15F15, calculated:

Root-mean-square spreads of the atoms along three axes (Å): as cut 4.7 × 1.7 × 0.9, relaxed 3.1 × 1.6 × 1.1

Energy released: 21.2 eV, ±2%

As cut (Å):
F (-3.92, 0.03, -5.91); F (-3.92, -0.00, 5.87); F (-1.96, -0.01, -3.93); Li (-2.03, -0.01, -1.94); F (-2.01, -0.01, 3.93); Li (-1.94, 0.01, 5.87); F (-1.94, 0.02, 7.83); Li (-2.00, 1.96, -3.95); F (-1.97, 1.95, -1.97); Li (-1.96, 1.96, 7.83); Li (-0.00, -0.02, -3.89); F (0.02, -0.03, -1.97); Li (-0.02, 0.00, -0.00); F (-0.01, -0.00, 1.95); Li (-0.00, 0.00, 3.91); F (0.01, 0.01, 5.86); Li (-0.00, 0.04, 7.81); Li (-0.03, 1.97, -1.94); F (0.01, 1.93, 0.00); Li (0.03, 1.95, 1.94); F (-0.00, 1.92, 3.91); Li (0.00, 1.99, 5.90); F (-0.01, 1.92, 7.85); Li (1.95, 0.01, -5.85); F (1.96, -0.01, -3.93); Li (1.95, 0.02, -1.96); Li (1.93, -0.01, 5.87); F (1.95, 1.93, -5.86); Li (1.97, 1.95, -3.91); F (2.00, 1.95, 5.87)

Relaxed (Å):
F (-2.05, 2.09, -2.54); F (-1.53, 1.46, 2.54); F (-3.62, -0.06, -2.14); Li (-3.36, -0.32, -0.40); F (-0.30, -1.19, 3.01); Li (-1.50, -0.01, 3.59); F (-1.17, 0.85, 5.10); Li (-3.54, 1.72, -1.64); F (-3.46, 1.41, 0.09); Li (-0.88, 2.30, 3.98); Li (-2.11, 0.33, -2.97); F (-1.77, -0.78, 0.26); Li (-0.43, -1.45, 1.28); F (0.92, -0.83, 0.30); Li (1.21, -0.34, 3.48); F (1.77, -0.04, 5.21); Li (0.48, 1.17, 5.62); Li (-1.82, 1.29, 0.81); F (-0.28, 1.53, -0.25); Li (1.10, 0.89, 0.84); F (1.70, 1.08, 2.48); Li (2.23, 2.33, 3.70); F (0.72, 2.68, 4.65); Li (0.83, 0.62, -3.36); F (-0.46, -0.33, -2.69); Li (-0.34, -0.29, -0.87); Li (3.38, 0.61, 5.33); F (0.99, 2.21, -2.90); Li (-0.41, 2.42, -1.87); F (3.73, 2.04, 4.56)